**Isomers of C7H16OSi (calculated, isolated molecules, 298.15 K, from a machine-learned potential, ±0.8 kJ/mol)**

isomer: relative enthalpy (kJ/mol)
- C[Si](C)(C)[C@H]1C[C@@H]1CO: 0.0
- C[Si](C)(C)[C@H]1C[C@H]1CO: 8.3